# Conformers, calculated (gas phase, atoms numbered as in the SMILES, hydrogens last, machine-learned potential, ±0.1 kcal/mol)

## c1ccc(Cc2cnc(C3CC3)nc2)cc1

| conformer | shape | energy above the lowest (kcal/mol) |
| --- | --- | --- |
| 1 | C3-C4-C5-C6 109°; C4-C5-C6-C7 129°; N8-C9-C10-C11 -144° | 0.00 |
| 2 | C3-C4-C5-C6 119°; C4-C5-C6-C7 -68°; N8-C9-C10-C11 -36° | 0.02 |
| 3 | C3-C4-C5-C6 -67°; C4-C5-C6-C7 132°; N8-C9-C10-C11 35° | 0.05 |
| 4 | C3-C4-C5-C6 111°; C4-C5-C6-C7 -64°; N8-C9-C10-C11 145° | 0.07 |

## Cc1c(C=O)cc(C(F)(F)S(C)(=O)=O)c2ccc(C(C)(C)C)cc12

| conformer | shape | energy above the lowest (kcal/mol) |
| --- | --- | --- |
| 1 | C2-C3-C4-O5 6°; C6-C7-C8-F9 23°; C7-C8-S11-C12 177°; C17-C18-C19-C20 179° | 0.00 |
| 2 | C2-C3-C4-O5 8°; C6-C7-C8-F9 23°; C7-C8-S11-C12 177°; C17-C18-C19-C20 -1° | 0.89 |
| 3 | C2-C3-C4-O5 -175°; C6-C7-C8-F9 19°; C7-C8-S11-C12 66°; C17-C18-C19-C20 -180° | 1.15 |
| 4 | C2-C3-C4-O5 8°; C6-C7-C8-F9 121°; C7-C8-S11-C12 180°; C17-C18-C19-C20 180° | 2.06 |